Calculated proton affinities (gas phase, 298.15 K, from a machine-learned potential, ±0.5 kcal/mol)

CCc1cccc(S)c1:

ion formed,atom,proton affinity (kcal/mol)
CCc1cccc([SH2+])c1,S,191.3

COc1ccc(CCN)cc1:

ion formed,atom,proton affinity (kcal/mol)
COc1ccc(CC[NH3+])cc1,N,225.2
C[OH+]c1ccc(CCN)cc1,O,190.3

CC(C)(C)C1CSCS1:

ion formed,atom,proton affinity (kcal/mol)
CC(C)(C)C1CSC[SH+]1,S,202.5
CC(C)(C)C1C[SH+]CS1,S,200.3

CCc1cocc1O:

ion formed,atom,proton affinity (kcal/mol)
CCc1cocc1[OH2+],O,175.5

OCCc1ccc(C(F)(F)F)cc1:

ion formed,atom,proton affinity (kcal/mol)
[OH2+]CCc1ccc(C(F)(F)F)cc1,O,188.3

CC(C)(CC#N)Cc1ccccc1:

ion formed,atom,proton affinity (kcal/mol)
CC(C)(CC#[NH+])Cc1ccccc1,N,199.0

Fc1ccnnc1:

ion formed,atom,proton affinity (kcal/mol)
Fc1cc[nH+]nc1,N,214.0
Fc1ccn[nH+]c1,N,211.5

CCC1CCC(O)(Cl)C1:

ion formed,atom,proton affinity (kcal/mol)
CCC1CCC([OH2+])(Cl)C1,O,184.0

O=C(O)CC(=O)Nc1cccc(Cl)c1:

ion formed,atom,proton affinity (kcal/mol)
O=C(O)CC(=[OH+])Nc1cccc(Cl)c1,O,211.1

CON1CC(C(C)C)CC1=O:

ion formed,atom,proton affinity (kcal/mol)
CON1CC(C(C)C)CC1=[OH+],O,218.6

C=CC(SC=COc1ccccc1)P(C)C:

ion formed,atom,proton affinity (kcal/mol)
C=CC(SC=COc1ccccc1)[PH+](C)C,P,232.3
C=CC([SH+]C=COc1ccccc1)P(C)C,S,209.9